**Conformers of Nc1ccc(/C=C(/OC(F)(F)F)C2CC2)cc1 (computed, gas phase, atoms numbered as in the SMILES, hydrogens last, from a machine-learned potential, ±0.1 kcal/mol)**

conformer,shape,relative energy (kcal/mol)
1,H18-N1-C2-C3 -27°; C4-C5-C6-C7 45°; C6-C7-O8-C9 19°; C7-O8-C9-F10 171°; C6-C7-C13-C14 154°,0.00
2,H18-N1-C2-C3 -157°; C4-C5-C6-C7 151°; C6-C7-O8-C9 -118°; C7-O8-C9-F10 49°; C6-C7-C13-C14 -47°,0.47
3,H18-N1-C2-C3 -26°; C4-C5-C6-C7 32°; C6-C7-O8-C9 125°; C7-O8-C9-F10 -44°; C6-C7-C13-C14 45°,0.53
4,H18-N1-C2-C3 26°; C4-C5-C6-C7 38°; C6-C7-O8-C9 -120°; C7-O8-C9-F10 -78°; C6-C7-C13-C14 102°,1.18
5,H18-N1-C2-C3 -27°; C4-C5-C6-C7 41°; C6-C7-O8-C9 -121°; C7-O8-C9-F10 164°; C6-C7-C13-C14 30°,1.25